Bonds broken and formed, calculated (gas phase, 298.15 K, bond dissociation enthalpies in kJ/mol, ±1.9 kJ/mol)

CSCSCOC(C)=O + hydrogen fluoride (F) → fluoromethane (CF) + CC(=O)OCSCS
Broken: C-S in CSCSCOC(C)=O 314, F-H in hydrogen fluoride (F) 570
Formed: C-F in fluoromethane (CF) 461, S-H in CC(=O)OCSCS 367
ΔH = 884 - 828 = 56 kJ/mol

CSC[SiH3] + chlorine (ClCl) → [SiH3]CSCCl + hydrogen chloride (Cl)
Broken: C-H in CSC[SiH3] 392, Cl-Cl in chlorine (ClCl) 242
Formed: C-Cl in [SiH3]CSCCl 319, H-Cl in hydrogen chloride (Cl) 431
ΔH = 634 - 750 = -116 kJ/mol